# Bond strengths, computed (isolated molecules, 298.15 K, ±0.5 kcal/mol)

## CC(C)(C)CP(C)(C)=O

bond: radicals formed | bond dissociation enthalpy (kcal/mol)
- C-H: [CH2]P(C)(=O)CC(C)(C)C + hydrogen atom, [H] | 102.5
- C-H: [CH2]C(C)(C)CP(C)(C)=O + hydrogen atom, [H] | 102.0
- C-H: CC(C)(C)[CH]P(C)(C)=O + hydrogen atom, [H] | 97.9
- C-C: tert-butyl radical, C[C](C)C + [CH2]P(C)(C)=O | 85.9
- C-P: C[P](=O)CC(C)(C)C + methyl radical, [CH3] | 85.4
- C-C: methyl radical, [CH3] + C[C](C)CP(C)(C)=O | 84.8
- C-P: [CH2]C(C)(C)C + C[P](C)=O | 84.4

## CC(C)CP(C)(C)=O

- C-H: [CH2]P(C)(=O)CC(C)C + hydrogen atom, [H] | 102.8
- C-H: [CH2]C(C)CP(C)(C)=O + hydrogen atom, [H] | 102.0
- C-H: CC(C)[CH]P(C)(C)=O + hydrogen atom, [H] | 98.3
- C-H: C[C](C)CP(C)(C)=O + hydrogen atom, [H] | 95.1
- C-C: isopropyl radical, C[CH]C + [CH2]P(C)(C)=O | 87.6
- C-C: methyl radical, [CH3] + C[CH]CP(C)(C)=O | 86.4
- C-P: CC(C)C[P](C)=O + methyl radical, [CH3] | 85.7
- C-P: [CH2]C(C)C + C[P](C)=O | 84.8

## CCP(C)(C)=O

- C-H: [CH2]P(C)(=O)CC + hydrogen atom, [H] | 103.0
- C-H: [CH2]CP(C)(C)=O + hydrogen atom, [H] | 100.5
- C-H: C[CH]P(C)(C)=O + hydrogen atom, [H] | 98.1
- C-C: methyl radical, [CH3] + [CH2]P(C)(C)=O | 89.7
- C-P: CC[P](C)=O + methyl radical, [CH3] | 86.3
- C-P: ethyl radical, [CH2]C + C[P](C)=O | 84.4

## COCCP(C)(C)=O

- C-H: [CH2]P(C)(=O)CCOC + hydrogen atom, [H] | 102.9
- C-H: COC[CH]P(C)(C)=O + hydrogen atom, [H] | 100.3
- C-H: [CH2]OCCP(C)(C)=O + hydrogen atom, [H] | 96.7
- C-H: CO[CH]CP(C)(C)=O + hydrogen atom, [H] | 94.5
- C-C: [CH2]OC + [CH2]P(C)(C)=O | 87.6
- C-P: COCC[P](C)=O + methyl radical, [CH3] | 87.2
- C-P: [CH2]COC + C[P](C)=O | 86.5
- C-O: methoxy radical, C[O] + [CH2]CP(C)(C)=O | 85.9
- C-O: methyl radical, [CH3] + CP(C)(=O)CC[O] | 84.4

## COCP(C)(C)=O

- C-H: [CH2]P(C)(=O)COC + hydrogen atom, [H] | 103.1
- C-H: [CH2]OCP(C)(C)=O + hydrogen atom, [H] | 97.0
- C-H: CO[CH]P(C)(C)=O + hydrogen atom, [H] | 92.5
- C-P: COC[P](C)=O + methyl radical, [CH3] | 86.8
- C-O: methoxy radical, C[O] + [CH2]P(C)(C)=O | 83.0
- C-O: methyl radical, [CH3] + CP(C)(=O)C[O] | 79.5
- C-P: [CH2]OC + C[P](C)=O | 79.2

## CP(C)(=O)CB(O)O

- B-O: CP(C)(=O)C[B]O + hydroxyl radical, [OH] | 146.9
- O-H: CP(C)(=O)CB([O])O + hydrogen atom, [H] | 112.6
- C-B: [CH2]P(C)(C)=O + O[B]O | 109.6
- C-H: [CH2]P(C)(=O)CB(O)O + hydrogen atom, [H] | 103.3
- C-H: CP(C)(=O)[CH]B(O)O + hydrogen atom, [H] | 97.8
- C-P: methyl radical, [CH3] + C[P](=O)CB(O)O | 87.8
- C-P: C[P](C)=O + [CH2]B(O)O | 86.6